Computed geometry and vibrations (gas phase, Å, at the energy minimum)

CCO[C@@]1(OC)C[C@]1(C)N, C7H15NO2

25
CCO[C@@]1(OC)C[C@]1(C)N
C -1.802 0.981 1.290
N -0.324 -1.729 2.090
H -1.238 0.731 2.189
H 0.402 2.569 -3.269
H -0.932 -2.404 -0.520
H -1.438 1.925 0.886
H 2.020 -0.394 1.964
H -1.319 -1.749 1.906
H 0.656 -1.830 -1.247
O 0.344 0.723 -0.507
C -0.113 1.091 -1.807
H 0.598 3.105 -1.596
H -0.040 -2.675 2.312
H 1.770 1.994 -2.308
C 0.716 2.261 -2.272
H -2.859 1.067 1.526
C -0.094 -1.723 -0.476
C 0.380 -1.275 0.917
C -0.362 -0.339 0.024
O -1.689 -0.062 0.323
H -1.173 1.351 -1.761
H 2.308 -2.048 1.413
H 2.342 -0.713 0.254
H -0.006 0.236 -2.480
C 1.852 -1.093 1.146

Frequencies (harmonic, cm-1): 51, 96, 114, 149, 159, 170, 208, 239, 265, 280, 301, 336, 355, 406, 457, 467, 525, 604, 743, 791, 820, 876, 896, 926, 946, 989, 1018, 1029, 1069, 1089, 1105, 1144, 1158, 1190, 1190, 1203, 1254, 1265, 1304, 1339, 1399, 1409, 1431, 1433, 1474, 1491, 1492, 1493, 1500, 1509, 1522, 1531, 1538, 1648, 3018, 3035, 3037, 3049, 3065, 3108, 3108, 3129, 3133, 3134, 3148, 3150, 3234, 3490, 3578
Zero-point energy: 138.4 kcal/mol
Entropy at 298.15 K (vibrations below 60 cm^-1 counted as 60): 443.4 J/(mol K)
Rotational constants (GHz): 1.918, 0.997, 0.804

N[C@@H]1CCC[C@@H](C=O)O1, C6H11NO2

20
N[C@@H]1CCC[C@@H](C=O)O1
N 0.769 2.524 -0.223
H -0.577 -1.163 -2.081
H 1.086 -1.550 1.838
H -2.497 0.353 -1.101
H 1.148 -1.896 -0.595
H 1.691 2.418 -0.627
H 1.158 0.981 1.908
H 0.205 3.042 -0.884
C 0.439 -0.943 1.205
H -0.798 1.391 0.464
C 0.197 1.243 0.024
C 1.055 0.431 0.974
C 0.195 -1.643 -0.126
H -0.510 -0.833 1.735
H -0.371 -2.563 0.014
O -2.671 -1.364 -0.058
O 0.034 0.541 -1.224
H 2.049 0.332 0.529
C -0.569 -0.735 -1.074
C -2.033 -0.568 -0.700

Frequencies (harmonic, cm-1): 74, 118, 180, 231, 294, 322, 359, 382, 420, 494, 514, 618, 648, 784, 834, 845, 894, 902, 923, 1010, 1018, 1046, 1075, 1098, 1137, 1171, 1205, 1237, 1278, 1299, 1335, 1353, 1363, 1382, 1390, 1393, 1403, 1455, 1477, 1486, 1508, 1672, 1782, 2924, 2988, 3031, 3034, 3042, 3056, 3095, 3104, 3113, 3511, 3598
Zero-point energy: 108.5 kcal/mol
Entropy at 298.15 K (vibrations below 60 cm^-1 counted as 60): 378.4 J/(mol K)
Rotational constants (GHz): 2.585, 1.329, 1.091

CP(C)c1ncc(NC(=O)[C@@]23CC[C@@H]2SCNC3)o1, C12H18N3O2PS

37
CP(C)c1ncc(NC(=O)[C@@]23CC[C@@H]2SCNC3)o1
O -1.069 2.190 0.968
C -2.346 0.751 -0.483
C 3.311 0.197 0.864
C -3.340 -2.005 -1.549
C 1.757 1.565 1.412
N -3.910 -1.204 -0.501
C 4.426 -2.307 1.298
N -0.011 0.434 -0.009
H 3.635 -2.784 0.721
H 4.102 -2.191 2.332
C -3.451 1.316 -2.287
C -3.390 1.834 -0.829
C 5.858 0.060 1.856
C -2.938 -0.451 0.270
H 5.358 0.005 2.821
C -2.175 0.490 -2.012
H -3.404 -0.088 1.187
H -2.881 -2.895 -1.121
H -0.094 -0.337 -0.656
H -3.361 2.059 -3.075
H 6.046 1.104 1.617
H -4.315 1.796 -0.254
H -4.638 -0.601 -0.854
H -2.145 -1.144 0.557
N 3.102 1.239 1.596
H -2.969 2.833 -0.744
S -1.981 -1.211 -2.543
C 1.228 0.665 0.553
O 2.191 -0.218 0.179
H 5.304 -2.950 1.264
H 1.279 2.395 1.893
P 4.857 -0.695 0.524
H 6.812 -0.464 1.901
C -1.107 1.225 0.233
H -4.126 -2.311 -2.233
H -4.319 0.694 -2.497
H -1.294 1.005 -2.395

Frequencies (harmonic, cm-1): 18, 24, 41, 48, 70, 85, 110, 117, 161, 173, 180, 186, 203, 226, 247, 270, 282, 286, 314, 338, 362, 389, 423, 448, 476, 506, 557, 564, 667, 672, 682, 688, 704, 727, 737, 742, 763, 779, 830, 832, 846, 885, 893, 907, 925, 933, 936, 946, 966, 974, 1010, 1016, 1033, 1091, 1101, 1106, 1136, 1159, 1170, 1179, 1225, 1226, 1243, 1253, 1262, 1270, 1290, 1296, 1317, 1329, 1334, 1342, 1355, 1387, 1462, 1464, 1474, 1479, 1485, 1491, 1500, 1508, 1511, 1545, 1570, 1656, 1754, 3034, 3041, 3042, 3063, 3070, 3075, 3079, 3094, 3125, 3127, 3132, 3133, 3133, 3143, 3145, 3314, 3553, 3564
Zero-point energy: 187.3 kcal/mol
Entropy at 298.15 K (vibrations below 60 cm^-1 counted as 60): 603.0 J/(mol K)
Rotational constants (GHz): 0.690, 0.142, 0.128

N#CCNC(=O)CS, C4H6N2OS

14
N#CCNC(=O)CS
O 0.725 -1.158 1.407
C -0.873 1.097 1.213
H -0.059 -2.593 -0.850
S 0.269 -0.979 -2.527
N -0.578 0.191 0.133
C 0.573 -1.707 -0.898
H 1.283 -0.107 -2.498
H 1.603 -2.038 -0.809
C 0.263 -0.858 0.324
H -0.827 0.429 -0.814
H -1.946 1.260 1.304
H -0.508 0.637 2.129
C -0.215 2.400 1.030
N 0.289 3.425 0.856

Frequencies (harmonic, cm-1): 28, 45, 85, 193, 233, 279, 301, 342, 415, 509, 566, 624, 649, 768, 813, 886, 927, 1017, 1056, 1130, 1217, 1259, 1275, 1301, 1385, 1446, 1477, 1562, 1754, 2298, 2701, 3077, 3083, 3131, 3150, 3596
Zero-point energy: 63.7 kcal/mol
Entropy at 298.15 K (vibrations below 60 cm^-1 counted as 60): 397.0 J/(mol K)
Rotational constants (GHz): 2.627, 0.951, 0.764

CC(C)[C@@]1(C)C[C@@H](O)[C@@](F)(CN)C1, C10H20FNO

33
CC(C)[C@@]1(C)C[C@@H](O)[C@@](F)(CN)C1
C 1.173 2.998 -0.487
C 0.389 0.994 1.728
C 2.860 1.195 -0.114
H 3.092 0.132 -0.174
O -2.742 -0.641 -1.039
H 3.040 1.524 0.910
H -3.105 -1.520 -0.852
H 1.336 -1.287 0.639
H -0.362 0.409 2.255
H 0.176 2.048 1.902
C 1.428 1.494 -0.546
H -2.493 -4.143 -0.767
H 3.564 1.725 -0.756
H -1.511 1.790 0.012
H -0.179 -3.431 -0.372
F -0.860 -1.877 1.592
C -1.834 -0.369 0.006
C -0.778 -1.484 0.235
H 0.865 -1.002 -1.041
H 1.311 3.382 0.524
C -1.031 0.881 -0.346
C 0.577 -0.835 0.002
H 0.166 3.253 -0.814
C -1.008 -2.743 -0.569
H -0.994 -2.481 -1.626
H 1.877 3.523 -1.134
C 0.380 0.675 0.231
H -0.980 0.934 -1.436
H 1.326 1.185 -1.593
H 1.354 0.760 2.177
H -2.366 -0.244 0.953
N -2.323 -3.297 -0.241
H -2.347 -3.544 0.740

Frequencies (harmonic, cm-1): 53, 64, 94, 162, 192, 205, 214, 244, 268, 278, 290, 305, 312, 332, 346, 366, 384, 400, 429, 465, 532, 557, 588, 654, 684, 759, 786, 862, 876, 895, 926, 929, 948, 960, 963, 981, 1027, 1030, 1062, 1066, 1113, 1134, 1146, 1151, 1171, 1192, 1210, 1232, 1239, 1259, 1298, 1305, 1329, 1338, 1356, 1362, 1379, 1393, 1405, 1418, 1425, 1434, 1463, 1471, 1491, 1494, 1498, 1501, 1510, 1518, 1519, 1521, 1653, 2999, 3010, 3025, 3027, 3034, 3036, 3039, 3044, 3100, 3102, 3105, 3107, 3109, 3114, 3118, 3119, 3128, 3513, 3598, 3663
Zero-point energy: 186.4 kcal/mol
Entropy at 298.15 K (vibrations below 60 cm^-1 counted as 60): 482.8 J/(mol K)
Rotational constants (GHz): 1.494, 0.491, 0.451

CC(C)[C@@]1(C)C[C@@H](O)[C@](F)(CN)C1, C10H20FNO

33
CC(C)[C@@]1(C)C[C@@H](O)[C@](F)(CN)C1
C 0.798 -1.877 0.215
H 0.414 3.303 -1.343
C 0.259 -0.495 0.640
H -0.809 -1.108 2.439
N -1.468 3.073 -2.163
O 1.076 2.771 -0.880
H 2.907 -1.382 0.483
C -1.924 1.944 -1.349
H 1.833 0.333 -0.635
C 0.359 1.784 -0.189
H -1.143 2.727 -3.057
H 2.187 -2.242 1.845
C -1.046 -0.145 -0.142
C -0.012 -0.426 2.144
C -0.740 1.081 -0.984
C 2.196 -2.159 0.758
H -0.141 -3.177 1.677
H 1.928 0.898 1.036
H 2.568 -3.105 0.363
H 0.211 -3.953 0.141
C 1.243 0.627 0.234
H -2.363 2.331 -0.429
C -0.132 -3.025 0.597
H -0.320 0.583 2.425
H 0.865 -1.843 -0.878
H -0.136 2.211 0.696
H 0.879 -0.669 2.722
H -2.231 3.708 -2.349
H -1.864 0.076 0.548
H -1.159 -2.855 0.274
F -0.181 0.643 -2.200
H -2.678 1.323 -1.846
H -1.377 -0.952 -0.794

Frequencies (harmonic, cm-1): 42, 89, 116, 149, 165, 217, 239, 250, 258, 262, 271, 289, 307, 315, 333, 365, 381, 414, 428, 458, 530, 588, 606, 640, 679, 741, 780, 844, 872, 893, 932, 938, 952, 954, 965, 981, 1039, 1042, 1070, 1078, 1120, 1130, 1138, 1147, 1169, 1196, 1205, 1224, 1242, 1273, 1286, 1309, 1338, 1345, 1357, 1362, 1376, 1406, 1406, 1413, 1426, 1434, 1468, 1476, 1493, 1495, 1499, 1506, 1509, 1514, 1518, 1521, 1652, 2958, 3004, 3012, 3031, 3033, 3038, 3047, 3058, 3088, 3099, 3101, 3105, 3109, 3112, 3114, 3118, 3122, 3508, 3595, 3691
Zero-point energy: 186.4 kcal/mol
Entropy at 298.15 K (vibrations below 60 cm^-1 counted as 60): 480.6 J/(mol K)
Rotational constants (GHz): 1.473, 0.498, 0.464